Calculated enthalpies of isomers (isolated molecules, 298.15 K, from a machine-learned potential, ±0.5 kcal/mol):

C13H26BN3O5S2:

| isomer | ΔH relative to the lowest isomer listed (kcal/mol) |
| --- | --- |
| CN[C@]12CCOC[C@@]1(B(O)O)CC[C@@H](S(=O)(=O)C1CNNC1)[C@H]2S | 8.0 |
| CN[C@]12CCOC[C@]1(B(O)O)CC[C@@H](S(=O)(=O)C1CNNC1)[C@H]2S | 6.2 |
| CN[C@]12CCOC[C@]1(B(O)O)CC[C@H](S(=O)(=O)C1CNNC1)[C@H]2S | 0.0 |
| CN[C@]12CCOC[C@@]1(B(O)O)CC[C@H](S(=O)(=O)C1CNNC1)[C@@H]2S | 3.4 |

C7H13BrN2O:

| isomer | ΔH relative to the lowest isomer listed (kcal/mol) |
| --- | --- |
| CC(=O)N[C@]1(Br)CCCCN1 | 4.8 |
| CN(C)N1CC[C@H](Br)CC1=O | 36.1 |
| CC(=O)N[C@H]1CCC[C@H](Br)N1 | 0.0 |
| CN(C)[C@H]1CCN(Br)C(=O)C1 | 44.0 |
| N[C@H](C(=O)NCBr)C1CCC1 | 26.2 |
| CC(=O)NC1CCN(Br)CC1 | 26.0 |
| CC(=O)NN1CCC(Br)CC1 | 27.3 |

C11H11F3O:

| isomer | ΔH relative to the lowest isomer listed (kcal/mol) |
| --- | --- |
| FC(F)(F)O[C@H]1C[C@@H]1Cc1ccccc1 | 14.4 |
| O[C@H]1CC[C@@H]1c1ccc(C(F)(F)F)cc1 | 9.5 |
| FC(F)(F)c1ccc([C@H]2CCCO2)cc1 | 0.0 |

C8H6N2O:

| isomer | ΔH relative to the lowest isomer listed (kcal/mol) |
| --- | --- |
| c1coc(-c2ccncn2)c1 | 0.0 |
| C#Cc1cc(C(N)=O)ccn1 | 13.9 |
| C#Cc1cccc(C(N)=O)n1 | 7.9 |
| C#Cc1ccnc(C(C)=O)n1 | 31.5 |